**Calculated enthalpies of homolysis (gas phase, 298.15 K, ±2 kJ/mol)**

OCCc1c(OCC2CC2)oc(OC(F)(F)F)c1Br

{"bond": "C-F", "radicals_formed": "OCCc1c(OCC2CC2)oc(O[C](F)F)c1Br + [F]", "enthalpy_of_homolysis_kj_per_mol": 536.8}
{"bond": "C-O", "radicals_formed": "OCCc1c(Br)[c]oc1OCC1CC1 + [O]C(F)(F)F", "enthalpy_of_homolysis_kj_per_mol": 485.0}
{"bond": "C-C", "radicals_formed": "[CH2]CO + FC(F)(F)Oc1oc(OCC2CC2)[c]c1Br", "enthalpy_of_homolysis_kj_per_mol": 479.5}
{"bond": "C-O", "radicals_formed": "OCCc1[c]oc(OC(F)(F)F)c1Br + [O]CC1CC1", "enthalpy_of_homolysis_kj_per_mol": 457.9}
{"bond": "C-H", "radicals_formed": "OCCc1c(OCC2[CH]C2)oc(OC(F)(F)F)c1Br + [H]", "enthalpy_of_homolysis_kj_per_mol": 457.2}
{"bond": "C-H", "radicals_formed": "OCCc1c(OC[C]2CC2)oc(OC(F)(F)F)c1Br + [H]", "enthalpy_of_homolysis_kj_per_mol": 450.6}
{"bond": "O-H", "radicals_formed": "[O]CCc1c(OCC2CC2)oc(OC(F)(F)F)c1Br + [H]", "enthalpy_of_homolysis_kj_per_mol": 438.1}
{"bond": "C-C", "radicals_formed": "[CH2]Oc1oc(OC(F)(F)F)c(Br)c1CCO + [CH]1CC1", "enthalpy_of_homolysis_kj_per_mol": 420.3}
{"bond": "C-H", "radicals_formed": "OCCc1c(O[CH]C2CC2)oc(OC(F)(F)F)c1Br + [H]", "enthalpy_of_homolysis_kj_per_mol": 407.0}
{"bond": "C-H", "radicals_formed": "O[CH]Cc1c(OCC2CC2)oc(OC(F)(F)F)c1Br + [H]", "enthalpy_of_homolysis_kj_per_mol": 399.7}
{"bond": "C-O", "radicals_formed": "[OH] + [CH2]Cc1c(OCC2CC2)oc(OC(F)(F)F)c1Br", "enthalpy_of_homolysis_kj_per_mol": 397.2}
{"bond": "C-H", "radicals_formed": "OC[CH]c1c(OCC2CC2)oc(OC(F)(F)F)c1Br + [H]", "enthalpy_of_homolysis_kj_per_mol": 372.9}
{"bond": "C-Br", "radicals_formed": "OCCc1[c]c(OC(F)(F)F)oc1OCC1CC1 + [Br]", "enthalpy_of_homolysis_kj_per_mol": 367.5}
{"bond": "C-C", "radicals_formed": "[CH2]O + [CH2]c1c(OCC2CC2)oc(OC(F)(F)F)c1Br", "enthalpy_of_homolysis_kj_per_mol": 315.0}
{"bond": "C-O", "radicals_formed": "[O]c1oc(OCC2CC2)c(CCO)c1Br + F[C](F)F", "enthalpy_of_homolysis_kj_per_mol": 220.2}
{"bond": "C-O", "radicals_formed": "[O]c1oc(OC(F)(F)F)c(Br)c1CCO + [CH2]C1CC1", "enthalpy_of_homolysis_kj_per_mol": 179.1}

OCCc1c[nH]c2c1SCC2

{"bond": "C-H", "radicals_formed": "OCCc1[c][nH]c2c1SCC2 + [H]", "enthalpy_of_homolysis_kj_per_mol": 495.5}
{"bond": "C-C", "radicals_formed": "[CH2]CO + [c]1c[nH]c2c1SCC2", "enthalpy_of_homolysis_kj_per_mol": 468.9}
{"bond": "O-H", "radicals_formed": "[O]CCc1c[nH]c2c1SCC2 + [H]", "enthalpy_of_homolysis_kj_per_mol": 444.2}
{"bond": "C-O", "radicals_formed": "[OH] + [CH2]Cc1c[nH]c2c1SCC2", "enthalpy_of_homolysis_kj_per_mol": 403.0}
{"bond": "C-H", "radicals_formed": "O[CH]Cc1c[nH]c2c1SCC2 + [H]", "enthalpy_of_homolysis_kj_per_mol": 399.2}
{"bond": "C-H", "radicals_formed": "OCCc1c[nH]c2c1S[CH]C2 + [H]", "enthalpy_of_homolysis_kj_per_mol": 377.3}
{"bond": "C-H", "radicals_formed": "OC[CH]c1c[nH]c2c1SCC2 + [H]", "enthalpy_of_homolysis_kj_per_mol": 377.3}
{"bond": "N-H", "radicals_formed": "OCCC1=C[N]C2=C1SCC2 + [H]", "enthalpy_of_homolysis_kj_per_mol": 351.1}
{"bond": "C-H", "radicals_formed": "OCCc1c[nH]c2c1SC[CH]2 + [H]", "enthalpy_of_homolysis_kj_per_mol": 342.3}
{"bond": "C-C", "radicals_formed": "[CH2]O + [CH2]c1c[nH]c2c1SCC2", "enthalpy_of_homolysis_kj_per_mol": 321.9}

OCCc1c[nH]nc1C(OCC=NO)OC1CCN1

{"bond": "C-H", "radicals_formed": "OCCc1[c][nH]nc1C(OCC=NO)OC1CCN1 + [H]", "enthalpy_of_homolysis_kj_per_mol": 500.4}
{"bond": "C-C", "radicals_formed": "[CH2]CO + ON=CCOC(OC1CCN1)c1[c]c[nH]n1", "enthalpy_of_homolysis_kj_per_mol": 496.9}
{"bond": "C-C", "radicals_formed": "OCCc1[c]n[nH]c1 + ON=CCO[CH]OC1CCN1", "enthalpy_of_homolysis_kj_per_mol": 473.2}
{"bond": "O-H", "radicals_formed": "[O]CCc1c[nH]nc1C(OCC=NO)OC1CCN1 + [H]", "enthalpy_of_homolysis_kj_per_mol": 453.0}
{"bond": "C-H", "radicals_formed": "OCCc1c[nH]nc1C(OC[C]=NO)OC1CCN1 + [H]", "enthalpy_of_homolysis_kj_per_mol": 443.9}
{"bond": "N-H", "radicals_formed": "OCCC1=C[N]N=C1C(OCC=NO)OC1CCN1 + [H]", "enthalpy_of_homolysis_kj_per_mol": 434.2}
{"bond": "C-H", "radicals_formed": "OCCc1c[nH]nc1C(OCC=NO)OC1[CH]CN1 + [H]", "enthalpy_of_homolysis_kj_per_mol": 430.6}
{"bond": "C-O", "radicals_formed": "[OH] + [CH2]Cc1c[nH]nc1C(OCC=NO)OC1CCN1", "enthalpy_of_homolysis_kj_per_mol": 424.4}
{"bond": "N-H", "radicals_formed": "OCCc1c[nH]nc1C(OCC=NO)OC1CC[N]1 + [H]", "enthalpy_of_homolysis_kj_per_mol": 411.6}
{"bond": "C-H", "radicals_formed": "OCCc1c[nH]nc1C(OCC=NO)OC1C[CH]N1 + [H]", "enthalpy_of_homolysis_kj_per_mol": 402.7}
{"bond": "C-H", "radicals_formed": "OCCc1c[nH]nc1C(OCC=NO)O[C]1CCN1 + [H]", "enthalpy_of_homolysis_kj_per_mol": 402.3}
{"bond": "C-H", "radicals_formed": "O[CH]Cc1c[nH]nc1C(OCC=NO)OC1CCN1 + [H]", "enthalpy_of_homolysis_kj_per_mol": 401.3}
{"bond": "C-O", "radicals_formed": "[O]C(OCC=NO)c1n[nH]cc1CCO + [CH]1CCN1", "enthalpy_of_homolysis_kj_per_mol": 396.7}
{"bond": "C-H", "radicals_formed": "OCCc1c[nH]nc1[C](OCC=NO)OC1CCN1 + [H]", "enthalpy_of_homolysis_kj_per_mol": 395.4}
{"bond": "C-C", "radicals_formed": "[CH2]OC(OC1CCN1)c1n[nH]cc1CCO + [CH]=NO", "enthalpy_of_homolysis_kj_per_mol": 393.2}
{"bond": "C-H", "radicals_formed": "OC[CH]c1c[nH]nc1C(OCC=NO)OC1CCN1 + [H]", "enthalpy_of_homolysis_kj_per_mol": 391.1}
{"bond": "C-H", "radicals_formed": "OCCc1c[nH]nc1C(O[CH]C=NO)OC1CCN1 + [H]", "enthalpy_of_homolysis_kj_per_mol": 362.4}
{"bond": "C-O", "radicals_formed": "OCCc1c[nH]nc1[CH]OC1CCN1 + [O]CC=NO", "enthalpy_of_homolysis_kj_per_mol": 356.7}
{"bond": "O-H", "radicals_formed": "[O]N=CCOC(OC1CCN1)c1n[nH]cc1CCO + [H]", "enthalpy_of_homolysis_kj_per_mol": 355.7}
{"bond": "C-O", "radicals_formed": "OCCc1c[nH]nc1[CH]OCC=NO + [O]C1CCN1", "enthalpy_of_homolysis_kj_per_mol": 350.7}
{"bond": "C-C", "radicals_formed": "[CH2]O + [CH2]c1c[nH]nc1C(OCC=NO)OC1CCN1", "enthalpy_of_homolysis_kj_per_mol": 349.7}
{"bond": "C-O", "radicals_formed": "[O]C(OC1CCN1)c1n[nH]cc1CCO + [CH2]C=NO", "enthalpy_of_homolysis_kj_per_mol": 297.0}
{"bond": "N-O", "radicals_formed": "[N]=CCOC(OC1CCN1)c1n[nH]cc1CCO + [OH]", "enthalpy_of_homolysis_kj_per_mol": 258.3}

OCCc1cc(Br)c(CCO)cn1

{"bond": "C-H", "radicals_formed": "OCCc1[c]c(Br)c(CCO)cn1 + [H]", "enthalpy_of_homolysis_kj_per_mol": 477.3}
{"bond": "C-H", "radicals_formed": "OCCc1cc(Br)c(CCO)[c]n1 + [H]", "enthalpy_of_homolysis_kj_per_mol": 451.8}
{"bond": "O-H", "radicals_formed": "[O]CCc1cc(Br)c(CCO)cn1 + [H]", "enthalpy_of_homolysis_kj_per_mol": 450.0}
{"bond": "C-C", "radicals_formed": "OCCc1cc(Br)[c]cn1 + [CH2]CO", "enthalpy_of_homolysis_kj_per_mol": 447.3}
{"bond": "O-H", "radicals_formed": "[O]CCc1cnc(CCO)cc1Br + [H]", "enthalpy_of_homolysis_kj_per_mol": 441.6}
{"bond": "C-C", "radicals_formed": "[CH2]CO + OCCc1cn[c]cc1Br", "enthalpy_of_homolysis_kj_per_mol": 430.2}
{"bond": "C-O", "radicals_formed": "[OH] + [CH2]Cc1cc(Br)c(CCO)cn1", "enthalpy_of_homolysis_kj_per_mol": 406.1}
{"bond": "C-H", "radicals_formed": "O[CH]Cc1cnc(CCO)cc1Br + [H]", "enthalpy_of_homolysis_kj_per_mol": 403.6}
{"bond": "C-O", "radicals_formed": "[CH2]Cc1cnc(CCO)cc1Br + [OH]", "enthalpy_of_homolysis_kj_per_mol": 398.4}
{"bond": "C-H", "radicals_formed": "O[CH]Cc1cc(Br)c(CCO)cn1 + [H]", "enthalpy_of_homolysis_kj_per_mol": 396.1}
{"bond": "C-H", "radicals_formed": "OC[CH]c1cc(Br)c(CCO)cn1 + [H]", "enthalpy_of_homolysis_kj_per_mol": 382.8}
{"bond": "C-H", "radicals_formed": "OC[CH]c1cnc(CCO)cc1Br + [H]", "enthalpy_of_homolysis_kj_per_mol": 380.1}
{"bond": "C-Br", "radicals_formed": "OCCc1[c]cc(CCO)nc1 + [Br]", "enthalpy_of_homolysis_kj_per_mol": 340.6}
{"bond": "C-C", "radicals_formed": "[CH2]O + [CH2]c1cc(Br)c(CCO)cn1", "enthalpy_of_homolysis_kj_per_mol": 328.1}
{"bond": "C-C", "radicals_formed": "[CH2]c1cnc(CCO)cc1Br + [CH2]O", "enthalpy_of_homolysis_kj_per_mol": 316.2}

OCCc1cc[nH]c1

{"bond": "C-H", "radicals_formed": "OCCc1[c][nH]cc1 + [H]", "enthalpy_of_homolysis_kj_per_mol": 501.3}
{"bond": "C-H", "radicals_formed": "OCCc1c[c][nH]c1 + [H]", "enthalpy_of_homolysis_kj_per_mol": 500.7}
{"bond": "C-H", "radicals_formed": "OCCc1[c]c[nH]c1 + [H]", "enthalpy_of_homolysis_kj_per_mol": 498.8}
{"bond": "C-C", "radicals_formed": "[CH2]CO + [c]1cc[nH]c1", "enthalpy_of_homolysis_kj_per_mol": 461.8}
{"bond": "O-H", "radicals_formed": "[O]CCc1cc[nH]c1 + [H]", "enthalpy_of_homolysis_kj_per_mol": 442.9}
{"bond": "C-O", "radicals_formed": "[OH] + [CH2]Cc1cc[nH]c1", "enthalpy_of_homolysis_kj_per_mol": 401.0}
{"bond": "C-H", "radicals_formed": "O[CH]Cc1cc[nH]c1 + [H]", "enthalpy_of_homolysis_kj_per_mol": 398.6}
{"bond": "N-H", "radicals_formed": "OCCC1=C[N]C=C1 + [H]", "enthalpy_of_homolysis_kj_per_mol": 394.6}
{"bond": "C-H", "radicals_formed": "OC[CH]c1cc[nH]c1 + [H]", "enthalpy_of_homolysis_kj_per_mol": 377.0}
{"bond": "C-C", "radicals_formed": "[CH2]O + [CH2]c1cc[nH]c1", "enthalpy_of_homolysis_kj_per_mol": 320.1}

OCCc1cccc(COB(O)O)c1

{"bond": "B-O", "radicals_formed": "O[B]OCc1cccc(CCO)c1 + [OH]", "enthalpy_of_homolysis_kj_per_mol": 621.3}
{"bond": "B-O", "radicals_formed": "[O]Cc1cccc(CCO)c1 + O[B]O", "enthalpy_of_homolysis_kj_per_mol": 558.8}
{"bond": "O-H", "radicals_formed": "[O]B(O)OCc1cccc(CCO)c1 + [H]", "enthalpy_of_homolysis_kj_per_mol": 495.8}
{"bond": "C-H", "radicals_formed": "OCCc1cc[c]c(COB(O)O)c1 + [H]", "enthalpy_of_homolysis_kj_per_mol": 474.9}
{"bond": "C-H", "radicals_formed": "OCCc1[c]ccc(COB(O)O)c1 + [H]", "enthalpy_of_homolysis_kj_per_mol": 471.9}
{"bond": "C-H", "radicals_formed": "OCCc1c[c]cc(COB(O)O)c1 + [H]", "enthalpy_of_homolysis_kj_per_mol": 471.2}
{"bond": "C-H", "radicals_formed": "OCCc1[c]c(COB(O)O)ccc1 + [H]", "enthalpy_of_homolysis_kj_per_mol": 468.4}
{"bond": "O-H", "radicals_formed": "[O]CCc1cccc(COB(O)O)c1 + [H]", "enthalpy_of_homolysis_kj_per_mol": 445.1}
{"bond": "C-C", "radicals_formed": "[CH2]CO + OB(O)OCc1c[c]ccc1", "enthalpy_of_homolysis_kj_per_mol": 426.6}
{"bond": "C-C", "radicals_formed": "OCCc1c[c]ccc1 + [CH2]OB(O)O", "enthalpy_of_homolysis_kj_per_mol": 410.7}
{"bond": "C-O", "radicals_formed": "[OH] + [CH2]Cc1cccc(COB(O)O)c1", "enthalpy_of_homolysis_kj_per_mol": 401.8}
{"bond": "C-H", "radicals_formed": "O[CH]Cc1cccc(COB(O)O)c1 + [H]", "enthalpy_of_homolysis_kj_per_mol": 399.6}
{"bond": "C-H", "radicals_formed": "OC[CH]c1cccc(COB(O)O)c1 + [H]", "enthalpy_of_homolysis_kj_per_mol": 381.7}
{"bond": "C-H", "radicals_formed": "OCCc1cccc([CH]OB(O)O)c1 + [H]", "enthalpy_of_homolysis_kj_per_mol": 357.3}
{"bond": "C-O", "radicals_formed": "[CH2]c1cccc(CCO)c1 + [O]B(O)O", "enthalpy_of_homolysis_kj_per_mol": 341.4}
{"bond": "C-C", "radicals_formed": "[CH2]O + [CH2]c1cccc(COB(O)O)c1", "enthalpy_of_homolysis_kj_per_mol": 318.2}

OCCc1cccnn1

{"bond": "C-H", "radicals_formed": "OCCc1c[c]cnn1 + [H]", "enthalpy_of_homolysis_kj_per_mol": 466.1}
{"bond": "C-H", "radicals_formed": "OCCc1[c]ccnn1 + [H]", "enthalpy_of_homolysis_kj_per_mol": 466.0}
{"bond": "C-H", "radicals_formed": "OCCc1cc[c]nn1 + [H]", "enthalpy_of_homolysis_kj_per_mol": 456.9}
{"bond": "O-H", "radicals_formed": "[O]CCc1cccnn1 + [H]", "enthalpy_of_homolysis_kj_per_mol": 448.9}
{"bond": "C-C", "radicals_formed": "[CH2]CO + [c]1cccnn1", "enthalpy_of_homolysis_kj_per_mol": 434.9}
{"bond": "C-O", "radicals_formed": "[OH] + [CH2]Cc1cccnn1", "enthalpy_of_homolysis_kj_per_mol": 406.5}
{"bond": "C-H", "radicals_formed": "O[CH]Cc1cccnn1 + [H]", "enthalpy_of_homolysis_kj_per_mol": 392.6}
{"bond": "C-H", "radicals_formed": "OC[CH]c1cccnn1 + [H]", "enthalpy_of_homolysis_kj_per_mol": 379.2}
{"bond": "C-C", "radicals_formed": "[CH2]O + [CH2]c1cccnn1", "enthalpy_of_homolysis_kj_per_mol": 331.8}

OCCc1ccnc(OC(F)(F)F)c1

{"bond": "C-F", "radicals_formed": "OCCc1ccnc(O[C](F)F)c1 + [F]", "enthalpy_of_homolysis_kj_per_mol": 529.5}
{"bond": "C-H", "radicals_formed": "OCCc1[c]c(OC(F)(F)F)ncc1 + [H]", "enthalpy_of_homolysis_kj_per_mol": 482.0}
{"bond": "C-H", "radicals_formed": "OCCc1[c]cnc(OC(F)(F)F)c1 + [H]", "enthalpy_of_homolysis_kj_per_mol": 480.0}
{"bond": "C-O", "radicals_formed": "OCCc1c[c]ncc1 + [O]C(F)(F)F", "enthalpy_of_homolysis_kj_per_mol": 459.4}
{"bond": "C-H", "radicals_formed": "OCCc1c[c]nc(OC(F)(F)F)c1 + [H]", "enthalpy_of_homolysis_kj_per_mol": 456.3}
{"bond": "O-H", "radicals_formed": "[O]CCc1ccnc(OC(F)(F)F)c1 + [H]", "enthalpy_of_homolysis_kj_per_mol": 442.6}
{"bond": "C-C", "radicals_formed": "[CH2]CO + FC(F)(F)Oc1c[c]ccn1", "enthalpy_of_homolysis_kj_per_mol": 437.9}
{"bond": "C-H", "radicals_formed": "O[CH]Cc1ccnc(OC(F)(F)F)c1 + [H]", "enthalpy_of_homolysis_kj_per_mol": 399.1}
{"bond": "C-O", "radicals_formed": "[OH] + [CH2]Cc1ccnc(OC(F)(F)F)c1", "enthalpy_of_homolysis_kj_per_mol": 397.4}
{"bond": "C-H", "radicals_formed": "OC[CH]c1ccnc(OC(F)(F)F)c1 + [H]", "enthalpy_of_homolysis_kj_per_mol": 381.2}
{"bond": "C-O", "radicals_formed": "[O]c1cc(CCO)ccn1 + F[C](F)F", "enthalpy_of_homolysis_kj_per_mol": 363.8}
{"bond": "C-C", "radicals_formed": "[CH2]O + [CH2]c1ccnc(OC(F)(F)F)c1", "enthalpy_of_homolysis_kj_per_mol": 320.0}